Calculated forces (eV/Å, ±0.009) and positions (Å), distorted molecules. Atoms in the order of the SMILES, hydrogens last

N[C@H](O)CC(=O)CCCl:

Energy above the relaxed shape: 1.292 eV

{"atoms": ["N", "C", "O", "C", "C", "O", "C", "C", "Cl", "H", "H", "H", "H", "H", "H", "H", "H", "H", "H"],
 "forces": [[4.669, 4.861, 1.646], [-2.551, -4.919, -2.014], [0.744, 0.119, -0.361], [2.294, 4.05, 1.794], [-0.351, 0.637, 0.26], [-0.028, -0.013, 0.154], [1.214, -1.42, 0.117], [-0.267, -3.131, 3.252], [0.023, 0.059, -0.14], [0.528, -1.123, 2.247], [-3.666, -3.185, -3.889], [-0.134, 1.331, -0.415], [-1.458, 0.301, 1.135], [0.648, -1.349, -0.131], [-0.37, 0.017, -0.401], [-0.312, 0.241, 0.065], [0.323, 0.851, -1.35], [-0.982, 1.815, 0.065], [-0.324, 0.86, -2.036]],
 "positions": [[-3.012, -1.187, 0.367], [-1.741, -0.894, -0.315], [-1.114, -2.209, -0.649], [-0.829, -0.179, 0.48], [0.495, 0.171, -0.257], [0.803, -0.299, -1.331], [1.377, 1.214, 0.45], [2.767, 1.407, -0.309], [3.737, 2.616, 0.549], [-2.769, -1.73, 1.126], [-3.593, -1.705, -0.103], [-1.964, -0.557, -1.3], [-0.333, -2.091, -1.266], [-1.286, 0.842, 0.752], [-0.545, -0.671, 1.427], [0.879, 2.169, 0.505], [1.468, 0.803, 1.517], [3.35, 0.402, -0.307], [2.614, 1.671, -1.29]]}

COC(=O)CCCS(C)(=O)=O:

Energy above the relaxed shape: 1.534 eV

{"atoms": ["C", "O", "C", "O", "C", "C", "C", "S", "C", "O", "O", "H", "H", "H", "H", "H", "H", "H", "H", "H", "H", "H", "H"],
 "forces": [[-1.357, 5.22, -2.41], [1.794, -0.075, -1.722], [0.552, -0.342, 0.187], [-1.728, -0.064, 1.299], [-0.514, 1.306, 0.528], [-0.426, 2.019, 0.325], [0.855, 2.35, -1.149], [7.262, -0.662, -2.155], [2.24, 1.449, 3.91], [-2.175, 0.094, -0.562], [-3.114, -2.062, 0.969], [-2.544, -2.242, 0.92], [2.754, -1.497, 0.401], [0.416, -0.946, 1.68], [-0.217, 0.204, -1.501], [0.993, -1.45, 0.513], [0.301, -1.671, -0.242], [-0.24, -0.336, 0.148], [-1.251, -1.016, 0.302], [-0.519, 0.394, 1.107], [-1.926, 0.22, -2.401], [-0.384, -0.774, 0.025], [-0.771, -0.121, -0.172]],
 "positions": [[-2.291, -2.366, -1.085], [-2.35, -1.086, -0.293], [-1.393, -0.213, -0.719], [-0.604, -0.374, -1.65], [-1.366, 0.995, 0.194], [-0.031, 1.76, 0.137], [0.993, 1.37, 1.202], [1.549, -0.228, 1.178], [2.376, -0.41, -0.515], [2.675, -0.321, 2.122], [0.523, -1.161, 1.1], [-3.103, -2.786, -0.668], [-1.403, -2.812, -0.916], [-2.464, -2.046, -2.178], [-1.531, 0.695, 1.278], [-2.181, 1.749, -0.125], [-0.255, 2.874, 0.347], [0.43, 1.775, -0.856], [1.922, 2.032, 1.093], [0.622, 1.474, 2.188], [1.64, -0.229, -1.186], [2.869, -1.36, -0.529], [3.219, 0.315, -0.53]]}